Distorted molecules, computed positions (Å), relaxed positions (Å), forces (eV/Å, ±0.009) and work on the way back, half of force times distance (eV). Atoms in the order of the SMILES, hydrogens last

C=CC/C(=C\CF)C1CC1:

atom x y z x0 y0 z0 Fx Fy Fz work
C1 1.461 -1.776 -2.142 1.487 -1.714 -2.270 3.342 -0.948 -12.293 0.801
C2 1.571 -0.679 -1.684 1.562 -0.642 -1.482 -0.351 10.022 10.063 1.203
C3 1.080 -0.775 -0.029 1.179 -0.630 -0.030 6.319 14.362 -2.037 1.355
C4 0.061 0.385 0.265 0.000 0.279 0.221 -1.716 -2.148 -0.739 0.182
C5 0.153 1.689 0.809 0.086 1.509 0.745 -2.527 -10.233 -4.537 1.151
C6 1.271 2.257 1.153 1.323 2.192 1.204 4.620 6.755 2.535 -0.035
F7 1.323 2.536 2.538 1.197 2.530 2.554 -1.266 1.258 2.151 0.093
C8 -1.307 -0.374 -0.265 -1.300 -0.305 -0.203 4.428 7.945 8.850 0.564
C9 -2.011 -1.184 0.552 -2.039 -1.200 0.762 -2.404 -5.984 6.914 0.807
C10 -2.571 0.119 0.275 -2.609 0.137 0.375 -4.198 3.869 0.091 0.119
H11 1.713 -1.660 -3.327 1.767 -1.670 -3.311 -0.308 -1.067 2.135 0.014
H12 1.065 -2.606 -1.985 1.147 -2.667 -1.884 -3.150 -6.849 2.510 0.206
H13 1.902 0.405 -1.944 1.899 0.302 -1.895 -0.514 -2.572 -0.092 0.131
H14 0.839 -1.626 0.252 0.909 -1.643 0.276 -2.329 -7.784 2.527 0.015
H15 2.052 -0.228 0.651 2.038 -0.327 0.570 -2.029 -2.529 -1.865 0.215
H16 -0.709 2.108 0.855 -0.820 2.093 0.851 -5.319 3.154 0.345 0.271
H17 2.064 1.685 1.302 2.215 1.577 1.107 3.914 -2.807 -2.051 0.647
H18 1.440 3.287 0.707 1.479 3.127 0.665 0.181 -1.334 0.024 0.110
H19 -1.316 -0.558 -1.128 -1.320 -0.634 -1.234 0.476 -2.455 -12.403 0.750
H20 -2.469 -2.194 0.437 -2.509 -2.092 0.374 0.135 1.076 -1.378 0.096
H21 -1.691 -1.339 1.621 -1.629 -1.287 1.757 0.149 0.766 -0.938 -0.039
H22 -2.427 0.916 1.103 -2.598 0.910 1.128 -0.571 -1.560 -1.453 0.035
H23 -3.603 0.341 -0.380 -3.465 0.154 -0.281 3.117 -0.940 1.644 0.384

Sum of the work: 9.076 eV. Energy above the relaxed shape: 8.989 eV

CC(=O)C/C(C)=C/[S@](C)=O:

atom x y z x0 y0 z0 Fx Fy Fz work
C1 -0.558 2.641 -2.143 -0.607 2.735 -2.187 -6.872 9.611 -5.159 0.734
C2 -0.081 1.608 -1.547 -0.057 1.548 -1.441 3.862 -9.472 7.423 0.724
O3 0.735 0.791 -1.935 0.794 0.829 -1.912 -0.052 0.505 -0.983 -0.003
C4 -0.615 1.286 -0.005 -0.647 1.305 -0.059 -4.131 0.800 -6.095 0.238
C5 0.042 0.217 0.614 0.051 0.220 0.706 6.055 9.038 0.322 0.056
C6 1.332 0.484 1.221 1.437 0.538 1.176 2.306 2.450 -6.693 0.338
C7 -0.514 -0.790 0.848 -0.567 -0.949 0.898 -9.798 -15.790 2.542 1.579
S8 0.103 -2.293 1.754 0.110 -2.309 1.807 0.586 0.322 1.490 0.039
C9 0.229 -3.352 0.388 0.287 -3.399 0.386 2.945 -0.776 -0.687 0.104
O10 -0.962 -2.961 2.565 -0.998 -2.862 2.621 -0.147 1.018 -0.288 0.045
H11 -1.807 2.594 -2.173 -1.697 2.711 -2.191 3.115 0.245 0.531 0.181
H12 -0.287 3.680 -1.726 -0.307 3.652 -1.679 -0.505 -1.706 -0.094 0.027
H13 -0.353 2.735 -3.200 -0.230 2.741 -3.204 0.515 -0.305 -0.280 0.031
H14 -0.612 2.224 0.397 -0.612 2.248 0.493 0.171 2.259 1.927 0.120
H15 -1.774 1.031 -0.230 -1.705 1.068 -0.198 2.476 0.490 0.705 0.106
H16 1.841 -0.134 1.806 1.831 -0.228 1.838 1.431 -3.445 2.095 0.188
H17 2.030 0.623 0.135 2.100 0.633 0.317 -1.352 -0.082 3.278 0.251
H18 1.349 1.383 1.723 1.441 1.493 1.704 -0.114 2.380 0.741 0.119
H19 -1.614 -1.214 0.610 -1.579 -1.135 0.552 2.169 1.759 0.003 0.107
H20 0.999 -2.903 -0.280 1.012 -2.971 -0.304 -0.505 -0.330 0.157 0.006
H21 -0.692 -3.415 -0.105 -0.688 -3.511 -0.087 -1.337 -0.313 -0.668 0.006
H22 0.637 -4.359 0.729 0.633 -4.356 0.766 -0.817 1.343 -0.267 -0.001

Sum of the work: 4.993 eV. Energy above the relaxed shape: 4.791 eV

NC/C=C(/O)Cc1ccc([N+](=O)[O-])cc1:

atom x y z x0 y0 z0 Fx Fy Fz work
N1 1.630 -0.596 -2.561 1.642 -0.663 -2.617 -1.447 -1.034 -5.163 0.171
C2 2.579 -0.218 -1.673 2.616 -0.167 -1.638 2.793 2.660 3.330 0.178
C3 2.224 1.138 -1.067 2.293 1.172 -1.044 1.181 0.436 0.262 0.051
C4 1.803 1.411 0.175 1.748 1.368 0.161 -0.074 -2.419 -2.056 0.068
O5 1.402 2.591 0.555 1.379 2.601 0.630 -1.497 -0.907 4.901 0.196
C6 1.438 0.378 1.159 1.401 0.310 1.167 0.128 -2.897 0.336 0.097
C7 -0.064 -0.075 1.094 -0.048 -0.096 1.046 3.586 -0.788 -1.902 0.083
C8 -0.984 0.734 1.564 -1.060 0.727 1.543 -5.524 -0.282 0.822 0.202
C9 -2.411 0.326 1.415 -2.394 0.380 1.396 0.966 1.663 -0.249 0.055
C10 -2.765 -0.822 0.704 -2.703 -0.803 0.743 1.436 3.556 2.365 0.124
N11 -4.169 -1.159 0.531 -4.113 -1.177 0.580 7.129 0.283 0.522 0.210
O12 -4.287 -2.166 -0.014 -4.358 -2.231 0.011 -2.541 -5.540 -3.370 0.228
O13 -4.919 -0.469 1.038 -4.956 -0.412 1.023 -5.816 4.060 2.581 0.204
C14 -1.719 -1.593 0.292 -1.725 -1.647 0.239 -3.777 -4.455 -3.183 0.216
C15 -0.474 -1.215 0.357 -0.394 -1.282 0.397 6.464 -0.766 0.257 0.289
H16 1.626 0.019 -3.395 1.657 -0.078 -3.444 0.442 -0.686 0.594 0.026
H17 0.670 -0.559 -2.330 0.708 -0.580 -2.233 -0.743 -0.108 1.333 0.052
H18 2.693 -0.906 -0.822 2.710 -0.916 -0.855 -0.008 -0.164 -0.524 0.009
H19 3.620 -0.077 -2.125 3.584 -0.128 -2.137 -1.483 -0.632 0.234 0.041
H20 2.427 2.023 -1.669 2.451 2.041 -1.678 -0.138 -0.142 -0.321 -0.001
H21 1.510 3.266 -0.007 1.543 3.255 -0.055 0.811 3.392 -3.516 0.079
H22 1.644 0.748 2.138 1.591 0.718 2.161 -0.071 0.446 0.817 0.005
H23 2.138 -0.531 1.082 2.038 -0.559 1.036 -1.203 1.239 -0.158 0.046
H24 -0.791 1.614 2.110 -0.797 1.650 2.042 0.293 0.858 0.399 0.001
H25 -3.171 1.061 1.735 -3.189 1.004 1.774 0.431 -0.770 -0.064 0.017
H26 -2.044 -2.545 -0.272 -2.009 -2.561 -0.255 0.893 1.496 0.978 0.012
H27 0.412 -1.906 -0.047 0.381 -1.928 0.009 -2.233 1.498 0.776 0.040

Sum of the work: 2.700 eV. Energy above the relaxed shape: 2.668 eV

OCCc1cccc(Br)c1:

atom x y z x0 y0 z0 Fx Fy Fz work
O1 1.912 1.690 -0.853 1.967 1.754 -0.821 4.907 9.740 1.720 0.474
C2 1.616 1.879 0.417 1.577 1.789 0.539 -4.882 -5.330 2.166 0.467
C3 0.068 1.571 0.803 0.072 1.609 0.717 -1.943 1.981 -4.921 0.245
C4 -0.493 0.189 0.199 -0.381 0.266 0.219 5.022 3.319 5.437 0.463
C5 -0.815 0.063 -1.063 -0.866 0.106 -1.079 -2.974 -2.605 -4.324 0.054
C6 -1.255 -1.216 -1.615 -1.223 -1.153 -1.554 3.008 1.191 7.210 0.306
C7 -1.140 -2.337 -0.712 -1.100 -2.275 -0.743 0.783 5.391 -0.285 0.187
C8 -0.640 -2.150 0.575 -0.617 -2.109 0.548 1.801 2.692 -0.261 0.079
Br9 -0.489 -3.674 1.599 -0.445 -3.619 1.671 0.165 -0.680 0.813 0.014
C10 -0.063 -0.827 1.027 -0.258 -0.860 1.035 -4.367 -5.181 -2.630 0.501
H11 1.623 1.012 -1.229 1.732 0.892 -1.173 -3.990 -9.090 -4.321 0.207
H12 1.947 1.142 1.077 2.109 1.025 1.116 2.101 -1.554 0.859 0.278
H13 1.855 2.728 0.845 1.881 2.764 0.911 1.309 4.638 1.067 0.136
H14 -0.485 2.377 0.125 -0.442 2.401 0.173 0.570 -1.198 1.720 0.039
H15 -0.213 1.700 1.837 -0.170 1.716 1.776 0.280 0.017 0.231 -0.001
H16 -0.964 0.943 -1.636 -0.969 0.974 -1.716 -0.028 0.601 -0.593 0.033
H17 -1.535 -1.238 -2.554 -1.602 -1.262 -2.560 -1.470 -0.599 -4.408 0.070
H18 -1.374 -3.236 -1.051 -1.375 -3.256 -1.100 -1.157 -3.889 -1.140 0.067
H19 0.147 -0.785 2.038 0.112 -0.763 2.047 0.864 0.555 1.660 -0.002

Sum of the work: 3.619 eV. Energy above the relaxed shape: 3.632 eV